# Conformers, calculated (gas phase, atoms numbered as in the SMILES, hydrogens last, from a machine-learned potential, ±0.1 kcal/mol)

## CC#C/C=C\C=C/OC(C)=O

conformer: shape | relative energy (kcal/mol)
- 1: C4-C5-C6-C7 180°; C6-C7-O8-C9 -179°; C7-O8-C9-C10 180° | 0.00
- 2: C4-C5-C6-C7 -180°; C6-C7-O8-C9 180°; C7-O8-C9-C10 180° | 0.00
- 3: C4-C5-C6-C7 180°; C6-C7-O8-C9 -180°; C7-O8-C9-C10 -180° | 0.39
- 4: C4-C5-C6-C7 -47°; C6-C7-O8-C9 143°; C7-O8-C9-C10 179° | 3.41

## C=C[C@@H](c1ccc(C(F)(F)F)cc1)[S@@](C)=O

- 1: C1-C2-C3-C4 126°; C2-C3-C4-C5 -126°; C6-C7-C8-F9 -30°; C2-C3-S14-C15 -176° | 0.00
- 2: C1-C2-C3-C4 126°; C2-C3-C4-C5 55°; C6-C7-C8-F9 95°; C2-C3-S14-C15 -176° | 0.01
- 3: C1-C2-C3-C4 7°; C2-C3-C4-C5 62°; C6-C7-C8-F9 -146°; C2-C3-S14-C15 178° | 0.48
- 4: C1-C2-C3-C4 -109°; C2-C3-C4-C5 -127°; C6-C7-C8-F9 -148°; C2-C3-S14-C15 176° | 1.06
- 5: C1-C2-C3-C4 22°; C2-C3-C4-C5 39°; C6-C7-C8-F9 -153°; C2-C3-S14-C15 -63° | 1.39

## CCCOC(=O)OCC(C)=O

- 1: C1-C2-C3-O4 59°; C2-C3-O4-C5 80°; C3-O4-C5-O6 5°; O4-C5-O7-C8 172°; C5-O7-C8-C9 -69° | 0.00
- 2: C1-C2-C3-O4 -60°; C2-C3-O4-C5 -82°; C3-O4-C5-O6 -3°; O4-C5-O7-C8 179°; C5-O7-C8-C9 79° | 0.28
- 3: C1-C2-C3-O4 -178°; C2-C3-O4-C5 -83°; C3-O4-C5-O6 1°; O4-C5-O7-C8 174°; C5-O7-C8-C9 -71° | 0.44
- 4: C1-C2-C3-O4 -179°; C2-C3-O4-C5 -180°; C3-O4-C5-O6 2°; O4-C5-O7-C8 175°; C5-O7-C8-C9 -71° | 0.45
- 5: C1-C2-C3-O4 -64°; C2-C3-O4-C5 104°; C3-O4-C5-O6 -1°; O4-C5-O7-C8 -174°; C5-O7-C8-C9 72° | 0.83

## CCC[C@@H](CO)C(=O)NCc1ccccc1

- 1: C1-C2-C3-C4 174°; C2-C3-C4-C5 60°; C3-C4-C5-O6 53°; C4-C5-O6-H27 55°; C3-C4-C7-O8 -88°; hydrogen bond O6-H···O8 2.00 Å | 0.00
- 2: C1-C2-C3-C4 60°; C2-C3-C4-C5 56°; C3-C4-C5-O6 52°; C4-C5-O6-H27 50°; C3-C4-C7-O8 -75°; hydrogen bond O6-H···O8 1.99 Å | 0.27
- 3: C1-C2-C3-C4 176°; C2-C3-C4-C5 59°; C3-C4-C5-O6 52°; C4-C5-O6-H27 177°; C3-C4-C7-O8 96°; hydrogen bond N9-H···O6 2.02 Å | 1.82
- 4: C1-C2-C3-C4 -63°; C2-C3-C4-C5 -54°; C3-C4-C5-O6 -168°; C4-C5-O6-H27 -66°; C3-C4-C7-O8 -130°; hydrogen bond O6-H···O8 2.08 Å | 2.03
- 5: C1-C2-C3-C4 -179°; C2-C3-C4-C5 177°; C3-C4-C5-O6 -65°; C4-C5-O6-H27 75°; C3-C4-C7-O8 -56° | 3.13

## C1CCC[C@@H]2SCCC[C@@H]2CC1

- 1: C4 on C5 equatorial; C11 on C10 axial | 0.00
- 2: differs in other angles | 4.61
- 3: differs in other angles | 4.70
- 4: differs in other angles | 4.87
- 5: differs in other angles | 6.80

## C1CCC[C@@H]2SCCC[C@H]2CC1

- 1: C4 on C5 equatorial; C11 on C10 equatorial | 0.00
- 2: C4 on C5 equatorial; C11 on C10 equatorial | 0.67
- 3: C4 on C5 equatorial; C11 on C10 equatorial | 2.00
- 4: differs in other angles | 5.29
- 5: differs in other angles | 5.97